Calculated forces (eV/Å, ±0.009) and positions (Å), a distorted molecule. Atoms in the order of the SMILES, hydrogens last

## C=C(C)C[C@](O)(OC)c1ccc(C(F)(F)F)cc1

Energy above the relaxed shape: 0.850 eV

atom	Fx (eV/Å)	Fy (eV/Å)	Fz (eV/Å)	x (Å)	y (Å)	z (Å)
C1	-0.028	-0.023	0.146	-0.054	3.854	1.078
C2	-0.068	-0.054	-0.225	0.700	3.061	0.308
C3	-0.016	0.029	0.009	2.136	3.372	0.008
C4	-0.319	0.038	1.189	0.124	1.801	-0.284
C5	3.692	-2.120	-10.613	0.267	0.598	0.770
O6	-2.305	1.270	6.298	-0.206	0.791	1.889
O7	-0.719	0.003	1.037	1.727	0.369	0.680
C8	0.174	0.147	-0.180	2.127	-0.704	1.523
C9	-0.348	0.591	1.419	-0.370	-0.632	0.015
C10	0.014	-0.198	-0.243	-1.569	-1.113	0.528
C11	-0.149	-0.022	0.038	-2.204	-2.196	-0.071
C12	-0.036	-0.045	-0.003	-1.638	-2.797	-1.186
C13	0.015	0.037	0.040	-2.333	-3.940	-1.865
F14	-0.002	-0.011	-0.010	-1.463	-4.838	-2.342
F15	-0.001	-0.006	-0.003	-3.068	-3.523	-2.908
F16	-0.006	-0.006	-0.009	-3.163	-4.587	-1.040
C17	-0.034	0.050	0.041	-0.439	-2.323	-1.708
C18	0.234	0.350	0.134	0.191	-1.244	-1.107
H19	-0.004	0.040	-0.037	-1.100	3.635	1.253
H20	0.002	0.008	0.042	0.351	4.751	1.525
H21	-0.009	0.000	0.002	2.276	3.476	-1.070
H22	-0.003	-0.026	0.003	2.779	2.559	0.337
H23	0.004	0.005	0.007	2.447	4.298	0.486
H24	-0.061	0.132	-0.062	-0.950	1.908	-0.428
H25	0.076	-0.361	0.304	0.577	1.587	-1.252
H26	-0.155	0.337	0.463	0.043	1.689	2.143
H27	-0.010	-0.041	0.008	1.776	-1.662	1.136
H28	0.037	-0.057	0.072	3.212	-0.695	1.531
H29	0.033	-0.030	0.111	1.749	-0.568	2.534
H30	-0.031	-0.025	0.029	-1.997	-0.645	1.402
H31	0.013	-0.015	-0.018	-3.132	-2.573	0.334
H32	0.008	0.014	0.004	0.002	-2.802	-2.570
H33	0.003	-0.013	0.010	1.133	-0.880	-1.494